Calculated reaction enthalpies from bond strengths (isolated molecules, 298.15 K, bond dissociation enthalpies in kJ/mol, from a machine-learned potential, ±3 kJ/mol)

CC(=O)COC(=O)C(O)CN + hydrogen peroxide (OO) -> NCC(O)C(=O)OCC(=O)O + methanol (CO); broken C-C in CC(=O)COC(=O)C(O)CN 366.3, O-O in hydrogen peroxide (OO) 209.5; formed C-O in NCC(O)C(=O)OCC(=O)O 464.0, C-O in methanol (CO) 384.1; ΔH 575.8 - 848.1 = -272.3 kJ/mol

C#CCOCc1ccc(C(F)(F)F)cc1 + chlorine (ClCl) -> hydrogen chloride (Cl) + C#CCOC(Cl)c1ccc(C(F)(F)F)cc1; broken H-C in C#CCOCc1ccc(C(F)(F)F)cc1 350.5, Cl-Cl in chlorine (ClCl) 242.0; formed H-Cl in hydrogen chloride (Cl) 431.1, C-Cl in C#CCOC(Cl)c1ccc(C(F)(F)F)cc1 297.7; ΔH 592.5 - 728.8 = -136.3 kJ/mol